Geometry, computed (gas phase, Å, at the energy minimum):

39
C15H20N2O2
H -3.4669 -4.5007 -0.8387
C -3.0223 -3.7257 -0.2309
H -3.5879 -4.6407 1.6284
C 3.3453 0.1234 -0.5108
C -2.5240 -2.8040 1.9377
O 0.2216 3.1655 1.5448
C 1.3742 0.8801 -1.8800
C 1.0586 2.0526 1.7739
C -3.0895 -3.8056 1.1571
N -0.1305 0.0856 -0.0969
H 3.9734 0.9629 -0.8208
C 0.6410 1.2318 -0.5826
H 0.6512 0.6064 -2.6457
O -1.5023 -0.1685 -1.8905
H 1.8931 1.7824 -2.2171
H -1.4616 2.0814 1.0394
C -2.3910 -2.6481 -0.8368
H 1.8631 -1.1622 -1.4013
H -1.0936 2.2115 -1.4112
H 1.8312 2.3695 2.4703
H 2.9567 -0.4234 -2.5580
H 2.2427 -0.2806 1.1587
C -1.1421 -0.5126 -0.7748
H -2.3453 -2.5553 -1.9122
H 0.4868 1.2419 2.2510
C 2.3885 -0.2355 -1.6455
H 4.0105 -0.7088 -0.2827
H 2.2544 2.4294 0.0754
H -1.4117 3.7786 0.5420
H -2.5938 -2.8507 3.0151
H -1.4733 -0.9412 1.9509
C 1.7015 1.5766 0.4817
C -0.8213 2.8694 0.6253
C -1.8036 -1.6518 -0.0587
H 0.3000 3.2692 -1.1546
N 2.6767 0.5276 0.7277
H 0.1466 -0.3456 0.7662
C -1.8788 -1.7313 1.3318
C -0.2777 2.4467 -0.7278

Structure: O=C(N[C@]12CCCN[C@@H]1COCC2)c1ccccc1

34
C11H15N5O2S
C -0.4384 -1.2511 3.1762
H -1.2477 -1.9163 3.4737
C -0.0202 0.0905 1.5969
H -0.4042 -2.2750 -0.0338
H 0.3561 -1.2779 3.9220
H -2.7082 -1.9776 0.0035
N 2.3959 -0.9045 -4.8569
H 1.0863 -1.8737 1.6413
H -2.5956 -1.4110 1.6902
H -0.5578 0.8305 3.4587
N -0.8388 -2.1043 0.8625
N -0.8773 0.1205 2.8124
O 1.7721 -0.8580 -0.4861
C 1.2996 -0.3211 -2.7198
H 1.1091 0.2647 -5.9805
N 1.0955 1.0040 1.6801
H -0.6670 0.7171 -1.6827
C 0.1034 -1.4353 1.7533
H 1.8430 0.6501 1.0967
H 1.2196 2.6352 0.3222
C 1.3740 -0.0781 -4.9909
C -2.0984 -1.4414 0.7242
C 0.7078 0.2896 -3.7997
H 0.6061 3.0655 1.9144
C 0.5851 2.2994 1.1414
C -0.8594 2.0421 0.6532
H -1.5888 2.2209 1.4404
S 2.6009 -1.2713 -3.2735
O -2.0653 -0.0584 0.2461
N -0.1114 0.3728 -0.9163
C 1.0075 -0.2937 -1.2613
H -1.1249 2.6364 -0.2190
C -0.8235 0.5469 0.3742
H -0.1353 0.9625 -3.7634

Structure: O=C(N[C@]12CCN[C@@]13NC[C@H]3NCO2)c1ccns1

33
C11H15N5O2
C -2.6238 -0.0438 -0.4736
N 1.9655 2.0607 -0.6792
N 0.8859 -2.2270 -0.2253
H -3.6730 0.1360 -0.2551
H -2.8669 -0.6384 -2.5141
H 1.1489 -3.1050 -0.6488
C 1.2708 2.3988 0.3941
C -0.5229 -1.9252 -0.4119
C 0.2588 1.4334 0.9622
N 0.0914 0.3283 0.2096
H -0.4061 -0.6664 -2.1589
C -2.4684 -1.0665 -1.5937
C 1.4756 3.6339 1.0132
H -0.8412 -2.1434 2.2834
H 0.1874 -0.7428 2.6054
H 3.4454 2.7487 -1.9542
O -2.0581 -0.4835 0.7643
C -0.7125 -0.8187 0.6224
O -0.3196 1.6986 2.0009
N 3.0721 4.1671 -0.5314
C 1.0926 -2.2473 1.2500
H -2.1640 0.9052 -0.7628
H 2.0415 -1.7689 1.4857
H -0.9311 -2.3078 -2.5003
N 2.3624 4.5038 0.5484
H 0.7649 0.1873 -0.5303
C 2.8475 2.9821 -1.0852
H -1.1786 -2.7392 -0.0676
H 0.9130 3.9142 1.8907
C -0.1025 -1.4700 1.8532
H -3.0707 -1.9453 -1.3548
C -1.0075 -1.4940 -1.7782
H 1.1231 -3.2650 1.6420

Structure: O=C(N[C@]12CCN[C@@H]1CCCO2)c1cnncn1

32
C10H17N3OS
H -0.7635 1.6227 -1.0076
C -2.1060 1.7144 1.3015
C -1.0399 -0.5322 0.9157
H -1.2398 0.4772 2.8082
N -0.8337 2.3599 0.9912
H 0.7755 2.1877 -0.3264
H 1.6526 -0.8310 -0.7919
H 0.2147 -2.0224 -3.7254
C 0.8226 -1.1932 2.1849
N -0.4525 -1.6740 1.6161
H 0.7055 -1.0116 3.2525
H -0.9863 3.3237 0.7291
H -0.2523 -2.3944 0.9355
H -2.7403 1.6058 0.4090
C 0.1652 0.2324 0.3199
N 0.7014 -0.4973 -0.8304
S 2.4846 -2.1095 -2.7432
H -2.7410 -0.1683 2.1601
C 1.9380 -0.6573 -3.6753
H -1.7020 -0.8748 0.1231
C 1.1873 0.1210 1.4525
C -1.8182 0.3455 1.8916
H 1.0725 0.9834 2.1055
H 1.5867 -1.9600 2.0698
H 2.1824 0.2941 -3.2236
H -2.6423 2.3309 2.0216
O -1.1493 -0.5268 -2.1708
C -0.1560 1.6673 -0.0951
C 0.8313 -1.4341 -3.0612
H 2.0681 -0.7200 -4.7455
H 2.2091 0.1270 1.0700
C 0.0257 -0.7864 -1.9612

Structure: O=C(N[C@]12CCN[C@H]1CCNC2)[C@H]1CS1

32
C10H17N3OS
H 0.6967 -1.4802 1.8853
C -0.7522 -0.0294 1.3021
H -0.5638 -3.0528 -1.0611
H -1.9620 -2.6014 0.9110
H 4.3453 1.7657 -2.2737
C -0.9953 -1.0657 -0.9802
C -0.3902 -1.4157 1.8132
C -0.8631 -2.5308 0.8937
C -2.3096 1.5387 0.6483
C 3.4958 1.1900 -1.9369
O 1.2809 2.3002 0.5097
H -1.9332 1.1793 -1.4908
C -0.5002 0.1602 -0.2156
N -0.3696 -2.2675 -0.4560
H -3.3545 1.6655 0.3749
H -2.7490 -0.3899 1.1591
N -2.1472 0.3501 1.5020
H -0.7973 -1.5455 2.8164
H -0.7664 2.2620 -0.7244
H -0.4695 -3.4869 1.2351
H 2.6822 1.0867 -2.6409
H 1.3939 -0.5430 -0.8096
H -2.0037 2.4094 1.2268
H 3.7561 1.8811 0.1353
N 0.9128 0.3013 -0.5280
C 3.1393 1.2585 -0.4963
H -0.1453 0.7150 1.8215
C 1.6849 1.3227 -0.1034
C -1.3746 1.3755 -0.5743
H -0.7459 -0.9455 -2.0355
H -2.0921 -1.0994 -0.9010
S 3.8968 -0.3082 -1.0067

Structure: O=C(N[C@]12CCN[C@H]1CCNC2)[C@@H]1CS1

32
C10H17N3OS
C -0.1003 1.3993 1.3697
C -1.2139 1.5516 -1.0106
H -0.0150 -3.0180 1.3960
H -0.5436 2.0688 -3.0247
C -1.9245 -2.5614 0.4013
C 1.0541 1.0011 -0.7902
C -1.7268 -1.0711 0.5181
H 0.0994 2.4713 1.2897
H -1.1584 2.6281 -0.8458
H -1.2620 -4.3575 1.5001
H 3.0172 0.2617 1.9049
H 3.1386 0.4628 -0.6190
N 1.0131 0.7749 2.0770
C 2.1930 0.2811 -0.1031
S -0.9869 -3.5291 -0.8124
H -2.9618 -2.8427 0.5112
C -0.6385 1.1789 -2.3990
H 0.7706 -0.1861 2.2821
H 2.5992 1.8564 1.3055
H -1.0101 1.2654 1.9486
O -2.5630 -0.4073 1.1127
N 0.6778 0.5509 -2.1225
H -1.2750 0.4680 -2.9233
C -0.9098 -3.4715 0.9928
H -0.1156 -1.1678 -0.6865
H 2.0201 -0.7967 -0.1067
H 1.2788 2.0805 -0.7652
H -2.2456 1.2395 -0.8742
C 2.2703 0.8136 1.3359
C -0.2673 0.8424 -0.0414
H 1.3654 0.7985 -2.8198
N -0.5798 -0.5854 -0.0014

Structure: O=C(N[C@]12CCN[C@@H]1CCNC2)[C@@H]1CS1